Bond dissociation enthalpies, computed (isolated molecules, 298.15 K, from a machine-learned potential, ±1.9 kJ/mol)

C#CCBr

bond: radicals formed | bond dissociation enthalpy (kJ/mol)
- C-Br: C#C[CH2] + bromine atom, [Br] | 237
- C-H: C#C[CH]Br + hydrogen atom, [H] | 370
- C-C: [C]#C + [CH2]Br | 509
- C-H: [C]#CCBr + hydrogen atom, [H] | 560

C#CCC#CC(F)(F)F

- C-H: C#C[CH]C#CC(F)(F)F + hydrogen atom, [H] | 342
- C-C: [C]#C + [CH2]C#CC(F)(F)F | 465
- C-C: C#C[CH2] + [C]#CC(F)(F)F | 473
- C-F: C#CCC#C[C](F)F + fluorine atom, [F] | 495
- C-C: [C]#CCC#C + F[C](F)F | 526
- C-H: [C]#CCC#CC(F)(F)F + hydrogen atom, [H] | 561

C#CCC#CCC#C

- C-H: C#C[CH]C#CCC#C + hydrogen atom, [H] | 337
- C-C: [C]#C + C#CCC#C[CH2] | 464
- C-C: C#C[CH2] + [C]#CCC#C | 464
- C-H: [C]#CCC#CCC#C + hydrogen atom, [H] | 559

C#CCC#CCC(C)=O

- C-C: C#CCC#C[CH2] + acetyl radical, C[C]=O | 300
- C-H: C#C[CH]C#CCC(C)=O + hydrogen atom, [H] | 337
- C-H: C#CCC#C[CH]C(C)=O + hydrogen atom, [H] | 349
- C-C: C#CCC#CC[C]=O + methyl radical, [CH3] | 360
- C-H: C#CCC#CCC([CH2])=O + hydrogen atom, [H] | 401
- C-C: [C]#C + [CH2]C#CCC(C)=O | 464
- C-C: C#C[CH2] + [C]#CCC(C)=O | 466
- C-C: [C]#CCC#C + [CH2]C(C)=O | 497
- C-H: [C]#CCC#CCC(C)=O + hydrogen atom, [H] | 559

C#CCC#CCC=C

- C-H: C#CCC#C[CH]C=C + hydrogen atom, [H] | 330
- C-H: C#C[CH]C#CCC=C + hydrogen atom, [H] | 336
- C-C: C#CCC#C[CH2] + vinyl radical, [CH]=C | 374
- C-H: C#CCC#CC[C]=C + hydrogen atom, [H] | 457
- C-C: [C]#CCC#C + allyl radical, [CH2]C=C | 462
- C-C: C#C[CH2] + [C]#CCC=C | 463
- C-C: [C]#C + [CH2]C#CCC=C | 464
- C-H: [CH]=CCC#CCC#C + hydrogen atom, [H] | 468
- C-H: [C]#CCC#CCC=C + hydrogen atom, [H] | 559

C#CCC#CCF

- C-H: C#C[CH]C#CCF + hydrogen atom, [H] | 338
- C-H: C#CCC#C[CH]F + hydrogen atom, [H] | 373
- C-F: C#CCC#C[CH2] + fluorine atom, [F] | 409
- C-C: [C]#C + [CH2]C#CCF | 463
- C-C: C#C[CH2] + [C]#CCF | 466
- C-C: [C]#CCC#C + [CH2]F | 516
- C-H: [C]#CCC#CCF + hydrogen atom, [H] | 559

C#CCC#CCN(C)C

- C-N: C#CCC#C[CH2] + C[N]C | 285
- C-H: C#C[CH]C#CCN(C)C + hydrogen atom, [H] | 336
- C-N: C#CCC#CC[N]C + methyl radical, [CH3] | 337
- C-H: C#CCC#C[CH]N(C)C + hydrogen atom, [H] | 342
- C-H: C#CCC#CCN([CH2])C + hydrogen atom, [H] | 392
- C-C: C#C[CH2] + [C]#CCN(C)C | 459
- C-C: [C]#C + [CH2]C#CCN(C)C | 464
- C-C: [C]#CCC#C + [CH2]N(C)C | 487
- C-H: [C]#CCC#CCN(C)C + hydrogen atom, [H] | 559

C#CCC#CCOC

- C-O: C#CCC#C[CH2] + methoxy radical, C[O] | 302
- C-H: C#C[CH]C#CCOC + hydrogen atom, [H] | 337
- C-H: C#CCC#C[CH]OC + hydrogen atom, [H] | 352
- C-O: C#CCC#CC[O] + methyl radical, [CH3] | 355
- C-H: C#CCC#CCO[CH2] + hydrogen atom, [H] | 405
- C-C: C#C[CH2] + [C]#CCOC | 462
- C-C: [C]#C + [CH2]C#CCOC | 464
- C-C: [C]#CCC#C + [CH2]OC | 500
- C-H: [C]#CCC#CCOC + hydrogen atom, [H] | 559